Computed effects of one substituent (isolated molecules, 298.15 K, ±2 kJ/mol):

**Bond dissociation enthalpy**

{"substituent": "chloro", "molecule": "Clc1cccc2cc(Br)[nH]c12", "product": "Clc1cc[c]c2cc(Br)[nH]c12 + [H]", "bond_dissociation_enthalpy_kj_per_mol": 476.8}
{"substituent": "ethynyl", "molecule": "C#Cc1cccc2cc(Br)[nH]c12", "product": "C#Cc1cc[c]c2cc(Br)[nH]c12 + [H]", "bond_dissociation_enthalpy_kj_per_mol": 475.1}
{"substituent": "tert-butyl", "molecule": "CC(C)(C)c1cccc2cc(Br)[nH]c12", "product": "CC(C)(C)c1cc[c]c2cc(Br)[nH]c12 + [H]", "bond_dissociation_enthalpy_kj_per_mol": 475.2}
{"substituent": "H", "molecule": "Brc1cc2ccccc2[nH]1", "product": "Brc1cc2[c]cccc2[nH]1 + [H]", "bond_dissociation_enthalpy_kj_per_mol": 474.1}
{"substituent": "amino", "molecule": "Nc1cccc2cc(Br)[nH]c12", "product": "Nc1cc[c]c2cc(Br)[nH]c12 + [H]", "bond_dissociation_enthalpy_kj_per_mol": 477.4}
{"substituent": "methoxy", "molecule": "COc1cccc2cc(Br)[nH]c12", "product": "COc1cc[c]c2cc(Br)[nH]c12 + [H]", "bond_dissociation_enthalpy_kj_per_mol": 477.9}
{"substituent": "acetyl", "molecule": "CC(=O)c1cccc2cc(Br)[nH]c12", "product": "CC(=O)c1cc[c]c2cc(Br)[nH]c12 + [H]", "bond_dissociation_enthalpy_kj_per_mol": 473.7}
{"substituent": "ethyl", "molecule": "CCc1cccc2cc(Br)[nH]c12", "product": "CCc1cc[c]c2cc(Br)[nH]c12 + [H]", "bond_dissociation_enthalpy_kj_per_mol": 474.9}
{"substituent": "fluoro", "molecule": "Fc1cccc2cc(Br)[nH]c12", "product": "Fc1cc[c]c2cc(Br)[nH]c12 + [H]", "bond_dissociation_enthalpy_kj_per_mol": 478.1}
{"substituent": "benzyl", "molecule": "Brc1cc2cccc(Cc3ccccc3)c2[nH]1", "product": "Brc1cc2[c]ccc(Cc3ccccc3)c2[nH]1 + [H]", "bond_dissociation_enthalpy_kj_per_mol": 474.8}
{"substituent": "carboxy", "molecule": "O=C(O)c1cccc2cc(Br)[nH]c12", "product": "O=C(O)c1cc[c]c2cc(Br)[nH]c12 + [H]", "bond_dissociation_enthalpy_kj_per_mol": 473.8}
{"substituent": "bromo", "molecule": "Brc1cc2cccc(Br)c2[nH]1", "product": "Brc1cc2[c]ccc(Br)c2[nH]1 + [H]", "bond_dissociation_enthalpy_kj_per_mol": 476.5}

**Oxidation of the C(=O)-H group with hydrogen peroxide with OO**

{"substituent": "phenoxy", "molecule": "O=CCCOc1ccccc1", "product": "O=C(O)CCOc1ccccc1 + O", "reaction_enthalpy_kj_per_mol": -371.0}
{"substituent": "cyclobutyl", "molecule": "O=CCCC1CCC1", "product": "O=C(O)CCC1CCC1 + O", "reaction_enthalpy_kj_per_mol": -371.9}
{"substituent": "methoxymethyl", "molecule": "COCCCC=O", "product": "COCCCC(=O)O + O", "reaction_enthalpy_kj_per_mol": -369.9}
{"substituent": "phenyl", "molecule": "O=CCCc1ccccc1", "product": "O=C(O)CCc1ccccc1 + O", "reaction_enthalpy_kj_per_mol": -371.5}
{"substituent": "chloro", "molecule": "O=CCCCl", "product": "O=C(O)CCCl + O", "reaction_enthalpy_kj_per_mol": -370.7}
{"substituent": "trifluoromethoxy", "molecule": "O=CCCOC(F)(F)F", "product": "O=C(O)CCOC(F)(F)F + O", "reaction_enthalpy_kj_per_mol": -370.7}
{"substituent": "propargyl", "molecule": "C#CCCCC=O", "product": "C#CCCCC(=O)O + O", "reaction_enthalpy_kj_per_mol": -371.4}
{"substituent": "4-aminophenyl", "molecule": "Nc1ccc(CCC=O)cc1", "product": "Nc1ccc(CCC(=O)O)cc1 + O", "reaction_enthalpy_kj_per_mol": -371.8}
{"substituent": "dimethylphosphino", "molecule": "CP(C)CCC=O", "product": "CP(C)CCC(=O)O + O", "reaction_enthalpy_kj_per_mol": -370.5}
{"substituent": "methylsulfonyl", "molecule": "CS(=O)(=O)CCC=O", "product": "CS(=O)(=O)CCC(=O)O + O", "reaction_enthalpy_kj_per_mol": -368.9}
{"substituent": "ethyl", "molecule": "CCCCC=O", "product": "CCCCC(=O)O + O", "reaction_enthalpy_kj_per_mol": -371.9}
{"substituent": "fluoromethyl", "molecule": "O=CCCCF", "product": "O=C(O)CCCF + O", "reaction_enthalpy_kj_per_mol": -371.3}

**Proton affinity**

{"substituent": "dimethylamino", "molecule": "CN(C)c1ccc(C(N)=O)nn1", "product": "CN(C)c1ccc(C(N)=O)[nH+]n1", "proton_affinity_kj_per_mol": 951.4}
{"substituent": "acetoxy", "molecule": "CC(=O)Oc1ccc(C(N)=O)nn1", "product": "CC(=O)Oc1ccc(C(N)=O)[nH+]n1", "proton_affinity_kj_per_mol": 900.2}
{"substituent": "hydroxy", "molecule": "NC(=O)c1ccc(O)nn1", "product": "NC(=O)c1ccc(O)n[nH+]1", "proton_affinity_kj_per_mol": 896.6}
{"substituent": "benzyl", "molecule": "NC(=O)c1ccc(Cc2ccccc2)nn1", "product": "NC(=O)c1ccc(Cc2ccccc2)n[nH+]1", "proton_affinity_kj_per_mol": 922.5}
{"substituent": "acetamido", "molecule": "CC(=O)Nc1ccc(C(N)=O)nn1", "product": "CC(=O)Nc1ccc(C(N)=O)[nH+]n1", "proton_affinity_kj_per_mol": 916.4}
{"substituent": "mercapto", "molecule": "NC(=O)c1ccc(S)nn1", "product": "NC(=O)c1ccc(S)n[nH+]1", "proton_affinity_kj_per_mol": 899.5}
{"substituent": "acetyl", "molecule": "CC(=O)c1ccc(C(N)=O)nn1", "product": "CC(=O)c1ccc(C(N)=O)[nH+]n1", "proton_affinity_kj_per_mol": 887.2}
{"substituent": "carboxy", "molecule": "NC(=O)c1ccc(C(=O)O)nn1", "product": "NC(=O)c1ccc(C(=O)O)n[nH+]1", "proton_affinity_kj_per_mol": 871.0}
{"substituent": "amino", "molecule": "NC(=O)c1ccc(N)nn1", "product": "NC(=O)c1ccc(N)n[nH+]1", "proton_affinity_kj_per_mol": 929.3}
{"substituent": "chloro", "molecule": "NC(=O)c1ccc(Cl)nn1", "product": "NC(=O)c1ccc(Cl)n[nH+]1", "proton_affinity_kj_per_mol": 878.7}
{"substituent": "phenyl", "molecule": "NC(=O)c1ccc(-c2ccccc2)nn1", "product": "NC(=O)c1ccc(-c2ccccc2)n[nH+]1", "proton_affinity_kj_per_mol": 922.4}
{"substituent": "bromo", "molecule": "NC(=O)c1ccc(Br)nn1", "product": "NC(=O)c1ccc(Br)n[nH+]1", "proton_affinity_kj_per_mol": 881.4}